# Bonds broken and formed (computed, isolated molecules, 298.15 K, bond dissociation enthalpies in kJ/mol, from a machine-learned potential, ±2 kJ/mol)

CCC(C)c1ccc(C)cc1 + hydrogen peroxide, OO → water, O + CCC(C)c1ccc(CO)cc1
Broken: H-C in CCC(C)c1ccc(C)cc1 373.5, O-O in hydrogen peroxide, OO 209.5
Formed: H-O in water, O 496.4, C-O in CCC(C)c1ccc(CO)cc1 339.7
ΔH = 583.0 - 836.1 = -253.1 kJ/mol

CCC(C)c1ccccc1 + chloromethane, CCl → ethane, CC + CCC(Cl)c1ccccc1
Broken: C-C in CCC(C)c1ccccc1 323.3, C-Cl in chloromethane, CCl 349.7
Formed: C-C in ethane, CC 376.5, C-Cl in CCC(Cl)c1ccccc1 306.3
ΔH = 673.0 - 682.8 = -9.8 kJ/mol

CCC(C)c1ccco1 + hydrogen fluoride, F → CC(F)c1ccco1 + ethane, CC
Broken: C-C in CCC(C)c1ccco1 307.7, F-H in hydrogen fluoride, F 570.3
Formed: C-F in CC(F)c1ccco1 410.0, C-H in ethane, CC 422.8
ΔH = 878.0 - 832.8 = 45.2 kJ/mol

CCC(C)c1ccncc1 + water, O → CCC(CO)c1ccncc1 + hydrogen, [H][H]
Broken: C-H in CCC(C)c1ccncc1 425.5, O-H in water, O 496.4
Formed: C-O in CCC(CO)c1ccncc1 397.1, H-H in hydrogen, [H][H] 435.4
ΔH = 921.9 - 832.5 = 89.4 kJ/mol

C#CC(C)CCC#N + hydrogen peroxide, OO → C#CC(C)CCO + N#CO
Broken: C-C in C#CC(C)CCC#N 509.1, O-O in hydrogen peroxide, OO 209.5
Formed: C-O in C#CC(C)CCO 395.9, C-O in N#CO 491.9
ΔH = 718.6 - 887.8 = -169.2 kJ/mol

C#CC(C)CCC(=O)OC + chlorine, ClCl → COC(=O)CCC(C)Cl + chloroacetylene, C#CCl
Broken: C-C in C#CC(C)CCC(=O)OC 522.2, Cl-Cl in chlorine, ClCl 242.0
Formed: C-Cl in COC(=O)CCC(C)Cl 362.9, C-Cl in chloroacetylene, C#CCl 458.6
ΔH = 764.2 - 821.5 = -57.3 kJ/mol

C#CC(C)CCF + methane, C → fluoromethane, CF + C#CC(C)CC
Broken: F-C in C#CC(C)CCF 474.4, C-H in methane, C 438.0
Formed: F-C in fluoromethane, CF 461.5, C-H in C#CC(C)CC 424.9
ΔH = 912.4 - 886.4 = 26.0 kJ/mol